# Geometry, computed (gas phase, Å, at the energy minimum)

## CO/C=C\OCC(C)(C)C, C8H16O2

26
CO/C=C\OCC(C)(C)C C8H16O2
H -2.46 0.79 -1.02
H -1.42 -1.70 1.92
C 1.38 -1.23 -1.42
C -2.90 1.34 -0.19
H 0.57 0.29 1.57
H 0.37 -1.30 -1.83
H -2.11 1.83 0.37
H 1.79 1.46 -1.75
H -3.63 -0.93 2.08
C 1.45 -0.15 -0.35
C 0.50 -0.47 0.79
C -3.00 -0.47 1.35
O -3.66 0.49 0.65
C 2.86 -0.09 0.24
H 1.13 1.99 -0.20
H 3.58 0.15 -0.55
H 2.94 0.68 1.01
H 3.15 -1.05 0.67
H 2.07 -1.01 -2.23
H 0.76 -1.44 1.23
H 0.09 1.19 -1.37
H 1.64 -2.21 -1.00
O -0.83 -0.52 0.29
H -3.60 2.08 -0.57
C 1.09 1.21 -0.95
C -1.74 -0.92 1.24

Rotational constants (GHz): 2.608, 0.648, 0.592

## CO/C=C/OCC(C)C, C7H14O2

23
CO/C=C/OCC(C)C C7H14O2
H -1.28 -2.12 -2.93
H 1.56 0.99 1.18
C -0.55 1.21 0.97
C 0.25 -0.69 -0.18
C 0.88 -2.79 -1.34
H -1.03 -2.35 -0.46
H -0.62 3.86 1.66
H 1.66 -2.28 -1.91
H -0.15 -0.77 -2.92
C -0.14 3.44 2.54
H 0.53 -3.63 -1.94
O -0.84 0.13 0.19
C -0.90 -1.30 -2.32
H -1.71 -0.61 -2.11
C -0.27 -1.83 -1.04
H 0.26 4.25 3.15
C 0.67 1.55 1.40
H -0.87 2.87 3.12
H 0.99 -0.10 -0.73
H -1.44 1.78 1.19
O 0.96 2.64 2.18
H 0.73 -1.08 0.73
H 1.32 -3.18 -0.43

Rotational constants (GHz): 4.775, 0.588, 0.547

## CO/C=C\OCC(C)C, C7H14O2

23
CO/C=C\OCC(C)C C7H14O2
H -1.40 -2.02 2.62
H -1.76 2.98 -2.18
C -1.28 1.55 -0.76
C -0.52 -2.29 2.02
C 0.10 -1.06 1.37
H -2.33 1.43 -0.51
H -0.84 -3.01 1.27
C -0.93 -0.38 0.49
C 1.35 1.93 -1.95
C -0.96 2.42 -1.72
H 2.17 2.31 -2.55
H -1.20 -1.03 -0.35
H 1.12 0.90 -2.23
H 1.61 1.95 -0.89
O 0.24 2.78 -2.23
H 0.19 -2.78 2.67
H 2.10 -1.87 1.23
H 1.77 -0.55 0.10
H 0.37 -0.34 2.15
O -0.39 0.84 -0.00
H -1.85 -0.17 1.06
H 1.10 -2.15 -0.20
C 1.34 -1.42 0.58

Rotational constants (GHz): 3.490, 0.752, 0.638